**Conformers (calculated, gas phase, atoms numbered as in the SMILES, hydrogens last, machine-learned potential, ±0.004 eV)**

C[C@]12NCN[C@](O)(CCO)[C@@H]1[C@@H]2O

conformer	shape	energy above the lowest (eV)
1	N5-C6-O7-H21 -36°; N5-C6-C8-C9 178°; C6-C8-C9-O10 -70°; C8-C9-O10-H26 46°; C11-C12-O13-H29 84°; hydrogen bond O10-H···O7 1.98 Å	0.000
2	N5-C6-O7-H21 148°; N5-C6-C8-C9 167°; C6-C8-C9-O10 64°; C8-C9-O10-H26 178°; C11-C12-O13-H29 21°; hydrogen bond O13-H···O10 1.88 Å	0.078
3	N5-C6-O7-H21 74°; N5-C6-C8-C9 -171°; C6-C8-C9-O10 93°; C8-C9-O10-H26 -71°; C11-C12-O13-H29 -145°; hydrogen bond O10-H···O13 1.92 Å	0.111
4	N5-C6-O7-H21 -73°; N5-C6-C8-C9 52°; C6-C8-C9-O10 62°; C8-C9-O10-H26 -169°; C11-C12-O13-H29 80°; hydrogen bond O7-H···O10 1.96 Å	0.118
5	N5-C6-O7-H21 169°; N5-C6-C8-C9 56°; C6-C8-C9-O10 68°; C8-C9-O10-H26 -46°; C11-C12-O13-H29 84°; hydrogen bond O10-H···O7 2.00 Å	0.137

C[C@]12NCN[C@@](O)(CCO)[C@H]1[C@@H]2O

conformer	shape	energy above the lowest (eV)
1	N5-C6-O7-H21 166°; N5-C6-C8-C9 175°; C6-C8-C9-O10 59°; C8-C9-O10-H26 74°; C11-C12-O13-H29 -147°; hydrogen bond O7-H···O10 1.97 Å	0.000
2	N5-C6-O7-H21 -77°; N5-C6-C8-C9 -178°; C6-C8-C9-O10 73°; C8-C9-O10-H26 -45°; C11-C12-O13-H29 73°; hydrogen bond O10-H···O7 1.97 Å	0.014
3	N5-C6-O7-H21 38°; N5-C6-C8-C9 -176°; C6-C8-C9-O10 68°; C8-C9-O10-H26 -45°; C11-C12-O13-H29 69°; hydrogen bond O10-H···O7 1.98 Å	0.037
4	N5-C6-O7-H21 69°; N5-C6-C8-C9 -56°; C6-C8-C9-O10 -62°; C8-C9-O10-H26 -65°; C11-C12-O13-H29 -145°; hydrogen bond O7-H···O10 2.01 Å	0.050
5	N5-C6-O7-H21 67°; N5-C6-C8-C9 -56°; C6-C8-C9-O10 -61°; C8-C9-O10-H26 -65°; C11-C12-O13-H29 -150°; hydrogen bond O7-H···O10 2.02 Å	0.090

NC[C@H]1C[C@@H]1C=O

conformer	shape	energy above the lowest (eV)
1	H8-N1-C2-C3 55°; N1-C2-C3-C4 -152°; C4-C5-C6-O7 -31°	0.000
2	H8-N1-C2-C3 -53°; N1-C2-C3-C4 84°; C4-C5-C6-O7 -31°	0.003
3	H8-N1-C2-C3 63°; N1-C2-C3-C4 -153°; C4-C5-C6-O7 -28°	0.010
4	H8-N1-C2-C3 -62°; N1-C2-C3-C4 87°; C4-C5-C6-O7 -29°	0.017
5	H8-N1-C2-C3 60°; N1-C2-C3-C4 -32°; C4-C5-C6-O7 -29°	0.049

16
NC[C@H]1C[C@@H]1C=O conformer 1, 0.000 eV
N -2.340 0.631 0.033
C -1.319 0.053 0.899
C 0.107 0.304 0.485
C 1.172 -0.663 0.838
C 0.702 -0.574 -0.603
C 1.610 0.071 -1.570
O 2.372 0.967 -1.281
H -2.198 0.328 -0.922
H -2.263 1.640 0.028
H -1.476 0.441 1.906
H -1.488 -1.025 0.952
H 0.417 1.340 0.419
H 0.891 -1.555 1.378
H 2.163 -0.279 1.025
H 0.089 -1.379 -0.982
H 1.560 -0.303 -2.606

16
NC[C@H]1C[C@@H]1C=O conformer 2, 0.003 eV
N 1.938 1.673 0.515
C 1.125 0.525 0.900
C -0.113 0.312 0.066
C -0.019 -0.424 -1.218
C -0.695 -1.086 -0.031
C -2.165 -1.202 -0.070
O -2.886 -0.406 -0.630
H 2.162 1.621 -0.471
H 1.415 2.529 0.644
H 1.750 -0.369 0.838
H 0.851 0.644 1.948
H -0.863 1.093 0.104
H -0.680 -0.133 -2.021
H 0.942 -0.826 -1.505
H -0.163 -1.880 0.474
H -2.598 -2.070 0.455

16
NC[C@H]1C[C@@H]1C=O conformer 3, 0.010 eV
N -1.243 -1.405 -1.352
C -1.317 -0.050 -0.816
C 0.053 0.434 -0.446
C 0.226 1.452 0.615
C 0.612 0.015 0.908
C 2.051 -0.302 0.969
O 2.900 0.308 0.358
H -0.902 -2.041 -0.642
H -2.159 -1.733 -1.627
H -1.727 0.596 -1.593
H -1.971 0.047 0.062
H 0.788 0.433 -1.238
H 1.052 2.140 0.520
H -0.656 1.822 1.117
H -0.037 -0.559 1.554
H 2.332 -1.155 1.610

16
NC[C@H]1C[C@@H]1C=O conformer 4, 0.017 eV
N -1.769 -1.394 1.124
C -0.893 -1.186 -0.024
C -0.336 0.207 0.020
C 0.902 0.472 0.796
C 0.955 0.498 -0.720
C 1.078 1.818 -1.369
O 0.646 2.844 -0.892
H -1.241 -1.309 1.983
H -2.167 -2.323 1.109
H -1.486 -1.319 -0.929
H -0.055 -1.895 -0.078
H -1.059 1.010 -0.005
H 1.002 1.433 1.277
H 1.392 -0.363 1.275
H 1.437 -0.328 -1.223
H 1.595 1.833 -2.343

CSc1c(O)[nH]c(B(O)O)c1C(=O)OCO

conformer	shape	energy above the lowest (eV)
1	C1-S2-C3-C4 -106°; C3-C4-O5-H20 -1°; N6-C7-B8-O9 -179°; C7-B8-O9-H22 0°; C7-B8-O10-H23 -179°; hydrogen bond O9-H···O13 1.75 Å; hydrogen bond O16-H···O13 2.21 Å	0.000
2	C1-S2-C3-C4 106°; C3-C4-O5-H20 1°; N6-C7-B8-O9 -3°; C7-B8-O9-H22 179°; C7-B8-O10-H23 -1°; hydrogen bond O10-H···O13 1.74 Å	0.155
3	C1-S2-C3-C4 -108°; C3-C4-O5-H20 -1°; N6-C7-B8-O9 170°; C7-B8-O9-H22 -175°; C7-B8-O10-H23 179°; hydrogen bond O16-H···O9 2.23 Å	0.624
4	C1-S2-C3-C4 -103°; C3-C4-O5-H20 -2°; N6-C7-B8-O9 -12°; C7-B8-O9-H22 177°; C7-B8-O10-H23 179°	0.672

O=C(N[C@H]1c2ccccc2C[C@H]2CCCN[C@@H]21)c1nccnn1

conformer	shape	energy above the lowest (eV)
1	O1-C2-N3-C4 -11°; C2-N3-C4-C5 142°; O1-C2-C18-N19 -2°; C11 on C12 equatorial; C4 on C17 equatorial	0.000
2	O1-C2-N3-C4 -12°; C2-N3-C4-C5 141°; O1-C2-C18-N19 173°; C11 on C12 equatorial; C4 on C17 equatorial	0.063
3	O1-C2-N3-C4 6°; C2-N3-C4-C5 -62°; O1-C2-C18-N19 2°; C11 on C12 equatorial; C4 on C17 equatorial	0.096
4	O1-C2-N3-C4 7°; C2-N3-C4-C5 -63°; O1-C2-C18-N19 -176°; C11 on C12 equatorial; C4 on C17 equatorial	0.160

O=C(N[C@H]1c2ccccc2C[C@@H]2CCCN[C@H]21)c1nccnn1

conformer	shape	energy above the lowest (eV)
1	O1-C2-N3-C4 -6°; C2-N3-C4-C5 147°; O1-C2-C18-N19 -2°; C11 on C12 equatorial; C4 on C17 equatorial	0.000
2	O1-C2-N3-C4 -4°; C2-N3-C4-C5 146°; O1-C2-C18-N19 -180°; C11 on C12 equatorial; C4 on C17 equatorial	0.060
3	O1-C2-N3-C4 8°; C2-N3-C4-C5 99°; O1-C2-C18-N19 5°; C11 on C12 equatorial; C4 on C17 equatorial	0.082
4	O1-C2-N3-C4 8°; C2-N3-C4-C5 95°; O1-C2-C18-N19 -176°; C11 on C12 equatorial; C4 on C17 equatorial	0.156